Acidities of NCC1CCC(C(=O)O)CC1 (computed, isolated molecules, 298.15 K, ±0.5 kcal/mol)

| ion formed | atom | deprotonation enthalpy (kcal/mol) |
| --- | --- | --- |
| NCC1CCC(C(=O)[O-])CC1 | O | 342.5 |
| NCC1CC[C-](C(=O)O)CC1 | C | 366.5 |
| [NH-]CC1CCC(C(=O)O)CC1 | N | 391.9 |